Calculated conformers of C=C(/C=C/OC(F)(F)F)OC(F)(F)F (isolated molecules, atoms numbered as in the SMILES, hydrogens last, ±0.4 kJ/mol)

| conformer | shape | relative energy (kJ/mol) |
| --- | --- | --- |
| 1 | C1-C2-C3-C4 -180°; C3-C4-O5-C6 180°; C4-O5-C6-F7 -180°; C1-C2-O10-C11 -1°; C2-O10-C11-F12 -180° | 0.0 |
| 2 | C1-C2-C3-C4 -179°; C3-C4-O5-C6 1°; C4-O5-C6-F7 180°; C1-C2-O10-C11 0°; C2-O10-C11-F12 61° | 5.4 |
| 3 | C1-C2-C3-C4 179°; C3-C4-O5-C6 0°; C4-O5-C6-F7 -179°; C1-C2-O10-C11 74°; C2-O10-C11-F12 172° | 7.7 |